## Vibrations (calculated, gas phase, harmonic)

### C=C(C)[C@H]1C=C1C(F)F, C7H8F2

Frequencies (harmonic, cm-1): 27, 45, 83, 157, 193, 255, 278, 342, 414, 508, 519, 556, 620, 732, 757, 834, 859, 905, 964, 996, 1009, 1026, 1058, 1072, 1108, 1138, 1183, 1281, 1382, 1401, 1412, 1414, 1446, 1488, 1500, 1697, 1838, 3030, 3089, 3095, 3108, 3132, 3145, 3234, 3292
Zero-point energy: 344.6 kJ/mol
Entropy at 298.15 K (vibrations below 60 cm^-1 counted as 60): 405.1 J/(mol K)
Rotational constants (GHz): 3.081, 0.875, 0.815

### C=C(C)[C@H]1C=C1CC(C)=O, C9H12O

Frequencies (harmonic, cm-1): 19, 30, 43, 114, 132, 168, 191, 249, 313, 362, 376, 429, 477, 520, 556, 575, 692, 721, 768, 806, 860, 870, 900, 952, 983, 1004, 1023, 1042, 1056, 1069, 1076, 1154, 1225, 1258, 1280, 1299, 1396, 1399, 1410, 1444, 1454, 1468, 1483, 1487, 1498, 1696, 1779, 1829, 3020, 3026, 3046, 3077, 3085, 3116, 3123, 3131, 3143, 3166, 3232, 3279
Zero-point energy: 480.8 kJ/mol
Entropy at 298.15 K (vibrations below 60 cm^-1 counted as 60): 442.7 J/(mol K)
Rotational constants (GHz): 2.416, 0.742, 0.653

### C=C(C)[C@H]1C=C1NC(C)=O, C8H11NO

Frequencies (harmonic, cm-1): 43, 56, 78, 137, 154, 192, 209, 258, 333, 383, 407, 477, 534, 544, 564, 597, 641, 666, 708, 781, 812, 859, 906, 962, 990, 1030, 1037, 1060, 1067, 1078, 1107, 1282, 1325, 1335, 1353, 1412, 1416, 1442, 1456, 1476, 1484, 1491, 1497, 1695, 1776, 1854, 3029, 3060, 3062, 3089, 3134, 3134, 3141, 3178, 3231, 3304, 3595
Zero-point energy: 454.1 kJ/mol
Entropy at 298.15 K (vibrations below 60 cm^-1 counted as 60): 432.6 J/(mol K)
Rotational constants (GHz): 2.201, 0.869, 0.751

### C=C(C)[C@H]1C=C1OC, C7H10O

Frequencies (harmonic, cm-1): 36, 79, 128, 174, 190, 235, 260, 369, 422, 448, 515, 621, 653, 745, 763, 856, 904, 945, 975, 1000, 1021, 1062, 1074, 1106, 1183, 1227, 1264, 1290, 1397, 1410, 1441, 1470, 1488, 1499, 1500, 1511, 1702, 1852, 3027, 3042, 3059, 3087, 3118, 3127, 3142, 3172, 3231, 3303
Zero-point energy: 395.5 kJ/mol
Entropy at 298.15 K (vibrations below 60 cm^-1 counted as 60): 392.7 J/(mol K)
Rotational constants (GHz): 4.233, 1.141, 1.085

### C=CC1=C[C@H]1C(F)F, C6H6F2

Frequencies (harmonic, cm-1): 52, 82, 151, 196, 267, 374, 409, 494, 556, 600, 658, 719, 759, 956, 961, 985, 1007, 1056, 1084, 1092, 1120, 1170, 1234, 1315, 1324, 1379, 1437, 1449, 1644, 1816, 3089, 3102, 3154, 3183, 3255, 3298
Zero-point energy: 271.7 kJ/mol
Entropy at 298.15 K (vibrations below 60 cm^-1 counted as 60): 371.7 J/(mol K)
Rotational constants (GHz): 3.634, 1.391, 1.048

### C=CC1=C[C@H]1C=C, C7H8

Frequencies (harmonic, cm-1): 75, 123, 160, 213, 311, 372, 453, 558, 628, 656, 726, 772, 894, 916, 948, 959, 982, 1007, 1014, 1066, 1110, 1169, 1224, 1312, 1313, 1345, 1437, 1462, 1643, 1680, 1811, 3076, 3140, 3149, 3153, 3174, 3238, 3253, 3281
Zero-point energy: 321.8 kJ/mol
Entropy at 298.15 K (vibrations below 60 cm^-1 counted as 60): 355.6 J/(mol K)
Rotational constants (GHz): 4.685, 1.787, 1.375